## Electron affinities of radicals (computed, gas phase, 298.15 K, ±0.5 kcal/mol)

radical,anion,electron affinity (kcal/mol)
N#C[C]1C=CCC1,N#C[C-]1C=CCC1,29.8
CSC1=CCC[C]1C#N,CSC1=CCC[C-]1C#N,36.1
N#C[CH]C1=CCCC1,N#C[CH-]C1=CCCC1,37.4
[CH2]S(=O)C1=CCCC1,[CH2-]S(=O)C1=CCCC1,42.7
CSC1=CCCC1C[O],CSC1=CCCC1C[O-],49.4